# Conformers of O=C(O[C@H]1C[C@H]2CNCCC[C@H]2CN1)[C@]12CCCC[C@@H]1NCNC2 (calculated, isolated molecules, atoms numbered as in the SMILES, hydrogens last, machine-learned potential, ±0.4 kJ/mol)

conformer	shape	relative energy (kJ/mol)
1	O1-C2-O3-C4 -2°; C2-O3-C4-C5 170°; O1-C2-C15-C16 -35°; hydrogen bond N14-H···O1 2.29 Å	0.00
2	O1-C2-O3-C4 -1°; C2-O3-C4-C5 172°; O1-C2-C15-C16 162°; hydrogen bond N14-H···O1 2.24 Å	2.44
3	O1-C2-O3-C4 3°; C2-O3-C4-C5 80°; O1-C2-C15-C16 145°; hydrogen bond N21-H···O1 2.29 Å	7.50
4	O1-C2-O3-C4 -6°; C2-O3-C4-C5 -64°; O1-C2-C15-C16 -56°; hydrogen bond N14-H···O1 2.21 Å	20.66